Calculated geometry (isolated molecules, Å, at the energy minimum)

21
C9H10BrN
C 1.63 0.91 -0.01
N -2.44 -1.10 1.31
H -1.21 -1.44 -1.10
H 1.71 1.62 -3.29
C -3.13 -0.54 2.20
Br -4.98 -0.25 1.95
H 3.09 0.69 -2.72
C -1.02 -1.27 1.61
H 0.19 -0.33 -2.79
C 0.84 0.29 0.95
H 2.42 1.59 0.31
C 1.42 0.70 -1.37
C 0.38 -0.16 -1.74
H -0.76 -0.90 2.60
H 1.02 0.47 2.00
C 2.29 1.36 -2.40
H -2.78 -0.17 3.16
H -0.82 -2.35 1.58
H 2.74 2.26 -2.01
C -0.41 -0.79 -0.79
C -0.18 -0.58 0.57
SMILES: Cc1ccc(C/N=C/Br)cc1

11
C4H3NO2S
N 0.26 -0.53 -0.72
O -1.32 1.00 -0.35
C -0.61 0.86 0.80
O 1.48 -0.17 2.66
H -0.90 1.46 1.64
C -0.73 0.13 -1.21
C 1.38 -0.56 1.52
C 0.36 -0.06 0.59
S -1.42 0.06 -2.81
H -0.56 -0.87 -3.21
H 2.05 -1.32 1.09
SMILES: O=Cc1coc(S)n1